Enthalpies of homolysis, computed (isolated molecules, 298.15 K, ±0.5 kcal/mol)

CN(C)CSCc1ccccc1:

bond: radicals formed | enthalpy of homolysis (kcal/mol)
- C-H: CN(C)CSCc1[c]cccc1 + hydrogen atom, [H] | 113.0
- C-H: CN(C)CSCc1cc[c]cc1 + hydrogen atom, [H] | 112.9
- C-H: CN(C)CSCc1c[c]ccc1 + hydrogen atom, [H] | 112.5
- C-C: [CH2]SCN(C)C + phenyl radical, [c]1ccccc1 | 96.7
- C-H: [CH2]N(C)CSCc1ccccc1 + hydrogen atom, [H] | 92.4
- C-H: CN(C)[CH]SCc1ccccc1 + hydrogen atom, [H] | 88.9
- C-H: CN(C)CS[CH]c1ccccc1 + hydrogen atom, [H] | 85.5
- C-N: methyl radical, [CH3] + C[N]CSCc1ccccc1 | 79.3
- C-N: C[N]C + [CH2]SCc1ccccc1 | 74.8
- C-S: [CH2]N(C)C + [S]Cc1ccccc1 | 69.2
- C-S: CN(C)C[S] + benzyl radical, [CH2]c1ccccc1 | 62.4

COC(=O)CSCBr:

- C-H: [CH2]OC(=O)CSCBr + hydrogen atom, [H] | 99.9
- C-O: methoxy radical, C[O] + O=[C]CSCBr | 99.6
- C-H: COC(=O)CS[CH]Br + hydrogen atom, [H] | 94.8
- C-H: COC(=O)[CH]SCBr + hydrogen atom, [H] | 88.1
- C-O: methyl radical, [CH3] + [O]C(=O)CSCBr | 88.0
- C-C: CO[C]=O + [CH2]SCBr | 86.2
- C-S: COC(=O)C[S] + [CH2]Br | 74.3
- C-S: [CH2]C(=O)OC + [S]CBr | 70.7
- C-Br: [CH2]SCC(=O)OC + bromine atom, [Br] | 63.3

COC(=O)CSCC(=O)O:

- C-O: COC(=O)CSC[C]=O + hydroxyl radical, [OH] | 108.0
- O-H: COC(=O)CSCC([O])=O + hydrogen atom, [H] | 107.8
- C-O: methoxy radical, C[O] + O=[C]CSCC(=O)O | 100.4
- C-H: [CH2]OC(=O)CSCC(=O)O + hydrogen atom, [H] | 99.7
- C-O: methyl radical, [CH3] + [O]C(=O)CSCC(=O)O | 87.9
- C-H: COC(=O)CS[CH]C(=O)O + hydrogen atom, [H] | 86.9
- C-H: COC(=O)[CH]SCC(=O)O + hydrogen atom, [H] | 86.3
- C-C: CO[C]=O + [CH2]SCC(=O)O | 86.2
- C-C: [CH2]SCC(=O)OC + O=[C]O | 84.8
- C-S: [CH2]C(=O)OC + O=C(O)C[S] | 70.7
- C-S: COC(=O)C[S] + [CH2]C(=O)O | 70.3